Bond dissociation enthalpies (calculated, isolated molecules, 298.15 K, ±2 kJ/mol)

CC(Cl)C1CCOCC(S(C)(=O)=O)C1

| bond | radicals formed | bond dissociation enthalpy (kJ/mol) |
| --- | --- | --- |
| C-H | [CH2]S(=O)(=O)C1COCCC(C(C)Cl)C1 + [H] (hydrogen atom) | 441 |
| C-H | [CH2]C(Cl)C1CCOCC(S(C)(=O)=O)C1 + [H] (hydrogen atom) | 428 |
| C-H | CC(Cl)C1[CH]C(S(C)(=O)=O)COCC1 + [H] (hydrogen atom) | 416 |
| C-H | CC(Cl)C1[CH]COCC(S(C)(=O)=O)C1 + [H] (hydrogen atom) | 410 |
| C-H | C[C](Cl)C1CCOCC(S(C)(=O)=O)C1 + [H] (hydrogen atom) | 403 |
| C-H | CC(Cl)C1CCO[CH]C(S(C)(=O)=O)C1 + [H] (hydrogen atom) | 399 |
| C-H | CC(Cl)C1C[CH]OCC(S(C)(=O)=O)C1 + [H] (hydrogen atom) | 397 |
| C-H | CC(Cl)C1CCOC[C](S(C)(=O)=O)C1 + [H] (hydrogen atom) | 395 |
| C-H | CC(Cl)[C]1CCOCC(S(C)(=O)=O)C1 + [H] (hydrogen atom) | 395 |
| C-C | [CH3] (methyl radical) + CS(=O)(=O)C1COCCC([CH]Cl)C1 | 370 |
| C-C | C[CH]Cl + CS(=O)(=O)C1C[CH]CCOC1 | 360 |
| C-Cl | C[CH]C1CCOCC(S(C)(=O)=O)C1 + [Cl] (chlorine atom) | 356 |
| C-S | CC(Cl)C1CCOCC([S](=O)=O)C1 + [CH3] (methyl radical) | 302 |
| C-S | CC(Cl)C1C[CH]COCC1 + C[S](=O)=O | 291 |

CCCC(N)CCN

| bond | radicals formed | bond dissociation enthalpy (kJ/mol) |
| --- | --- | --- |
| C-H | [CH2]CCC(N)CCN + [H] (hydrogen atom) | 424 |
| N-H | CCCC(N)CC[NH] + [H] (hydrogen atom) | 417 |
| N-H | CCCC([NH])CCN + [H] (hydrogen atom) | 416 |
| C-H | CCCC(N)[CH]CN + [H] (hydrogen atom) | 415 |
| C-H | CC[CH]C(N)CCN + [H] (hydrogen atom) | 415 |
| C-H | C[CH]CC(N)CCN + [H] (hydrogen atom) | 409 |
| C-H | CCC[C](N)CCN + [H] (hydrogen atom) | 382 |
| C-H | CCCC(N)C[CH]N + [H] (hydrogen atom) | 376 |
| C-C | [CH3] (methyl radical) + [CH2]CC(N)CCN | 368 |
| C-C | [CH2]C (ethyl radical) + [CH2]C(N)CCN | 368 |
| C-N | CCC[CH]CCN + [NH2] (amino radical) | 358 |
| C-N | [CH2]CC(N)CCC + [NH2] (amino radical) | 358 |
| C-C | CCC[CH]N + [CH2]CN | 345 |
| C-C | [CH2]C(N)CCC + [CH2]N | 344 |
| C-C | [CH2]CC + N[CH]CCN | 343 |

CC(=O)CC(=O)CS

| bond | radicals formed | bond dissociation enthalpy (kJ/mol) |
| --- | --- | --- |
| C-H | [CH2]C(=O)CC(=O)CS + [H] (hydrogen atom) | 404 |
| C-H | CC(=O)[CH]C(=O)CS + [H] (hydrogen atom) | 384 |
| S-H | CC(=O)CC(=O)C[S] + [H] (hydrogen atom) | 365 |
| C-C | [CH3] (methyl radical) + O=[C]CC(=O)CS | 357 |
| C-H | CC(=O)CC(=O)[CH]S + [H] (hydrogen atom) | 346 |
| C-C | CC(=O)C[C]=O + [CH2]S | 326 |
| C-C | [CH2]C(C)=O + O=[C]CS | 326 |
| C-C | C[C]=O (acetyl radical) + [CH2]C(=O)CS | 323 |
| C-S | [CH2]C(=O)CC(C)=O + [SH] (sulfanyl radical) | 286 |

CC(C)(CO)c1ccccc1

| bond | radicals formed | bond dissociation enthalpy (kJ/mol) |
| --- | --- | --- |
| C-H | CC(C)(CO)c1cc[c]cc1 + [H] (hydrogen atom) | 473 |
| C-H | CC(C)(CO)c1c[c]ccc1 + [H] (hydrogen atom) | 470 |
| C-H | CC(C)(CO)c1[c]cccc1 + [H] (hydrogen atom) | 467 |
| O-H | CC(C)(C[O])c1ccccc1 + [H] (hydrogen atom) | 441 |
| C-H | [CH2]C(C)(CO)c1ccccc1 + [H] (hydrogen atom) | 426 |
| C-C | C[C](C)CO + [c]1ccccc1 (phenyl radical) | 418 |
| C-O | [CH2]C(C)(C)c1ccccc1 + [OH] (hydroxyl radical) | 402 |
| C-H | CC(C)([CH]O)c1ccccc1 + [H] (hydrogen atom) | 399 |
| C-C | [CH3] (methyl radical) + C[C](CO)c1ccccc1 | 327 |
| C-C | C[C](C)c1ccccc1 + [CH2]O | 310 |

O=C1CCCC1C1CC1

| bond | radicals formed | bond dissociation enthalpy (kJ/mol) |
| --- | --- | --- |
| C-H | O=C1CCCC1C1[CH]C1 + [H] (hydrogen atom) | 454 |
| C-H | O=C1CCCC1[C]1CC1 + [H] (hydrogen atom) | 439 |
| C-H | O=C1CC[CH]C1C1CC1 + [H] (hydrogen atom) | 414 |
| C-H | O=C1C[CH]CC1C1CC1 + [H] (hydrogen atom) | 412 |
| C-H | O=C1[CH]CCC1C1CC1 + [H] (hydrogen atom) | 383 |
| C-C | O=C1[CH]CCC1 + [CH]1CC1 | 376 |
| C-H | O=C1CCC[C]1C1CC1 + [H] (hydrogen atom) | 351 |

CN(C)C1CCCCC1S(C)(=O)=O

| bond | radicals formed | bond dissociation enthalpy (kJ/mol) |
| --- | --- | --- |
| C-H | [CH2]S(=O)(=O)C1CCCCC1N(C)C + [H] (hydrogen atom) | 431 |
| C-H | CN(C)C1CCC[CH]C1S(C)(=O)=O + [H] (hydrogen atom) | 417 |
| C-H | CN(C)C1C[CH]CCC1S(C)(=O)=O + [H] (hydrogen atom) | 416 |
| C-H | CN(C)C1CC[CH]CC1S(C)(=O)=O + [H] (hydrogen atom) | 416 |
| C-H | CN(C)C1[CH]CCCC1S(C)(=O)=O + [H] (hydrogen atom) | 414 |
| C-H | CN(C)C1CCCC[C]1S(C)(=O)=O + [H] (hydrogen atom) | 407 |
| C-H | [CH2]N(C)C1CCCCC1S(C)(=O)=O + [H] (hydrogen atom) | 384 |
| C-H | CN(C)[C]1CCCCC1S(C)(=O)=O + [H] (hydrogen atom) | 381 |
| C-N | C[N]C + CS(=O)(=O)C1[CH]CCCC1 | 330 |
| C-N | [CH3] (methyl radical) + C[N]C1CCCCC1S(C)(=O)=O | 320 |
| C-S | CN(C)C1[CH]CCCC1 + C[S](=O)=O | 304 |
| C-S | CN(C)C1CCCCC1[S](=O)=O + [CH3] (methyl radical) | 291 |

CP(C)C1CCC2CCCC2NC1

| bond | radicals formed | bond dissociation enthalpy (kJ/mol) |
| --- | --- | --- |
| C-H | CP(C)C1CCC2CC[CH]C2NC1 + [H] (hydrogen atom) | 411 |
| C-H | CP(C)C1CCC2[CH]CCC2NC1 + [H] (hydrogen atom) | 409 |
| C-H | CP(C)C1CCC2C[CH]CC2NC1 + [H] (hydrogen atom) | 407 |
| C-H | [CH2]P(C)C1CCC2CCCC2NC1 + [H] (hydrogen atom) | 406 |
| C-H | CP(C)C1C[CH]C2CCCC2NC1 + [H] (hydrogen atom) | 405 |
| C-H | CP(C)C1[CH]CC2CCCC2NC1 + [H] (hydrogen atom) | 400 |
| C-H | CP(C)C1CC[C]2CCCC2NC1 + [H] (hydrogen atom) | 393 |
| N-H | CP(C)C1CCC2CCCC2[N]C1 + [H] (hydrogen atom) | 389 |
| C-H | CP(C)[C]1CCC2CCCC2NC1 + [H] (hydrogen atom) | 386 |
| C-H | CP(C)C1[CH]NC2CCCC2CC1 + [H] (hydrogen atom) | 376 |
| C-H | CP(C)C1CCC2CCC[C]2NC1 + [H] (hydrogen atom) | 374 |
| C-P | [CH3] (methyl radical) + C[P]C1CCC2CCCC2NC1 | 307 |
| C-P | C[P]C + [CH]1CCC2CCCC2NC1 | 286 |

C=CCCN(C)C(=O)CCN

| bond | radicals formed | bond dissociation enthalpy (kJ/mol) |
| --- | --- | --- |
| C-H | [CH]=CCCN(C)C(=O)CCN + [H] (hydrogen atom) | 466 |
| C-H | C=[C]CCN(C)C(=O)CCN + [H] (hydrogen atom) | 449 |
| N-H | C=CCCN(C)C(=O)CC[NH] + [H] (hydrogen atom) | 423 |
| C-C | [CH]=C (vinyl radical) + [CH2]CN(C)C(=O)CCN | 423 |
| C-H | C=CCCN(C)C(=O)[CH]CN + [H] (hydrogen atom) | 404 |
| C-H | [CH2]N(CCC=C)C(=O)CCN + [H] (hydrogen atom) | 397 |
| C-H | C=CC[CH]N(C)C(=O)CCN + [H] (hydrogen atom) | 390 |
| C-H | C=CCCN(C)C(=O)C[CH]N + [H] (hydrogen atom) | 386 |
| C-N | C=CCC[N]C + NCC[C]=O | 383 |
| C-N | [CH2]CC=C + C[N]C(=O)CCN | 380 |
| C-N | C=CCC[N]C(=O)CCN + [CH3] (methyl radical) | 373 |
| C-C | C=CCCN(C)[C]=O + [CH2]CN | 367 |
| C-N | [CH2]CC(=O)N(C)CCC=C + [NH2] (amino radical) | 367 |
| C-H | C=C[CH]CN(C)C(=O)CCN + [H] (hydrogen atom) | 361 |
| C-C | [CH2]C(=O)N(C)CCC=C + [CH2]N | 338 |
| C-C | [CH2]C=C (allyl radical) + [CH2]N(C)C(=O)CCN | 281 |